Proton affinities (computed, isolated molecules, 298.15 K, from a machine-learned potential, ±0.6 kcal/mol):

CSCOC(=O)OCc1ccco1:

| ion formed | atom | proton affinity (kcal/mol) |
| --- | --- | --- |
| CSCOC(=[OH+])OCc1ccco1 | O | 206.1 |
| C[SH+]COC(=O)OCc1ccco1 | S | 198.5 |
| CSCOC(=O)[OH+]Cc1ccco1 | O | 185.9 |
| CSC[OH+]C(=O)OCc1ccco1 | O | 185.1 |

CSCOC(=O)OCc1cccs1:

| ion formed | atom | proton affinity (kcal/mol) |
| --- | --- | --- |
| CSCOC(=[OH+])OCc1cccs1 | O | 204.2 |
| C[SH+]COC(=O)OCc1cccs1 | S | 200.2 |
| CSCOC(=O)[OH+]Cc1cccs1 | O | 184.9 |
| CSC[OH+]C(=O)OCc1cccs1 | O | 184.3 |